A distorted molecule, calculated positions (bohr) and forces (hartree/bohr, ±0.00018). Atoms in the order of the SMILES, hydrogens last

O=C(CO)C(=O)OC(F)(F)F:

Energy above the relaxed shape: 0.1599 hartree

atom x y z Fx Fy Fz
O1 0.582 -2.195 -3.067 -0.0087 0.0127 0.0235
C2 0.074 -1.780 -0.858 0.0281 -0.0496 0.0167
C3 -0.661 -4.032 0.876 -0.0317 0.0299 -0.0268
O4 -0.652 -6.330 -0.208 0.0470 -0.0084 -0.1398
C5 0.283 0.771 0.558 -0.0997 -0.0107 0.0297
O6 -0.975 1.141 2.491 0.0447 -0.0220 -0.0065
O7 0.462 2.452 -1.158 0.0583 0.1027 -0.0684
C8 0.652 5.389 -0.525 0.0441 -0.2166 0.1811
F9 1.486 6.631 -2.102 0.0632 0.0933 -0.1337
F10 2.557 5.205 1.692 -0.0481 0.0178 -0.0585
F11 -1.445 5.805 0.304 -0.0796 0.0476 0.0303
H12 0.466 -4.172 2.428 0.0338 0.0149 0.0511
H13 -2.587 -3.874 1.373 -0.0234 0.0255 0.0205
H14 0.018 -5.695 -2.269 -0.0281 -0.0371 0.0806